# Proton affinities of CC(C)CC(O)(C#N)CC#N, computed (isolated molecules, 298.15 K, machine-learned potential, ±0.5 kcal/mol)

{"ion_formed": "CC(C)CC(O)(C#N)CC#[NH+]", "atom": "N", "proton_affinity_kcal_per_mol": 189.0}
{"ion_formed": "CC(C)CC(O)(C#[NH+])CC#N", "atom": "N", "proton_affinity_kcal_per_mol": 186.7}
{"ion_formed": "CC(C)CC([OH2+])(C#N)CC#N", "atom": "O", "proton_affinity_kcal_per_mol": 175.6}